**Electron affinities of radicals (calculated, gas phase, 298.15 K, ±0.03 eV)**

radical: anion, electron affinity (eV)
[CH2]C(=O)Oc1ccc(-c2ccccc2)c(S)c1: [CH2-]C(=O)Oc1ccc(-c2ccccc2)c(S)c1, 2.337
CC(=O)Oc1ccc(-c2ccccc2)c([S])c1: CC(=O)Oc1ccc(-c2ccccc2)c([S-])c1, 2.717